**Geometry and vibrations (computed, isolated molecules, Å, at the energy minimum)**

C[S@](=O)C(=O)/C=C\[C@H](O)CO, C6H10O4S

21
C[S@](=O)C(=O)/C=C\[C@H](O)CO
O -0.11 2.04 2.68
H 0.74 0.95 -0.61
O 0.83 0.53 -2.28
C -1.01 1.16 2.05
C -1.80 0.28 -0.13
H -2.34 -1.49 -1.11
H -0.87 0.13 2.41
C 2.44 -1.35 -1.29
C -0.21 -1.57 -0.81
O 0.53 0.76 0.33
H 2.45 -2.41 -1.07
H -2.83 0.61 -0.10
H 3.26 -1.08 -1.95
S 0.93 -0.96 -2.17
C -1.53 -0.90 -0.70
H 0.76 1.83 2.34
O 0.08 -2.59 -0.26
H 2.46 -0.76 -0.37
H -2.02 1.48 2.30
C -0.80 1.16 0.55
H -0.95 2.19 0.19

Frequencies (harmonic, cm-1): 41, 63, 105, 128, 141, 175, 192, 222, 246, 314, 323, 364, 379, 387, 439, 468, 510, 606, 622, 702, 750, 814, 859, 891, 958, 964, 979, 992, 1036, 1082, 1083, 1096, 1145, 1213, 1240, 1288, 1332, 1376, 1382, 1410, 1437, 1457, 1467, 1488, 1507, 1689, 1773, 3010, 3023, 3057, 3109, 3157, 3169, 3176, 3176, 3430, 3811
Zero-point energy: 426.2 kJ/mol
Entropy at 298.15 K (vibrations below 60 cm^-1 counted as 60): 457.4 J/(mol K)
Rotational constants (GHz): 1.567, 0.618, 0.572

C[S@](=O)C(=O)/C=C\[C@@H](O)F, C5H7FO3S

17
C[S@](=O)C(=O)/C=C\[C@@H](O)F
C -0.46 -1.18 -1.44
F -1.54 0.90 -1.28
H -2.34 -0.61 -2.30
O -0.75 -0.15 1.53
H 1.94 0.02 2.09
C 0.72 -0.68 -1.06
H 2.22 1.76 1.70
O 1.77 1.46 -0.84
O -2.58 -0.88 -0.35
H 1.62 -1.26 -1.19
H 1.23 1.30 3.12
C -1.79 -0.47 -1.38
H -2.06 -0.76 0.47
S 0.03 1.05 1.11
H -0.50 -2.18 -1.84
C 1.53 1.03 2.11
C 0.96 0.66 -0.46

Frequencies (harmonic, cm-1): 61, 84, 132, 154, 176, 208, 228, 263, 297, 351, 380, 420, 506, 522, 570, 680, 702, 740, 764, 812, 900, 963, 978, 983, 1012, 1073, 1094, 1184, 1223, 1331, 1353, 1384, 1411, 1459, 1476, 1514, 1688, 1779, 3051, 3106, 3160, 3170, 3172, 3191, 3530
Zero-point energy: 318.4 kJ/mol
Entropy at 298.15 K (vibrations below 60 cm^-1 counted as 60): 423.8 J/(mol K)
Rotational constants (GHz): 1.811, 0.982, 0.796

C[S@](=O)C(=O)/C=C\[C@H](O)c1ccc(F)cc1, C11H11FO3S

27
C[S@](=O)C(=O)/C=C\[C@H](O)c1ccc(F)cc1
H 3.83 -2.05 -0.21
C 1.49 1.14 1.42
F -3.37 1.70 -3.62
C -2.77 0.69 -0.21
C 2.38 0.15 0.77
C -1.42 0.39 -0.26
S 2.92 -1.29 1.84
O 0.11 -1.19 0.65
H -0.38 1.89 1.95
H -1.42 -0.33 1.74
H 2.12 -2.56 -0.01
C 0.16 1.06 1.51
C -0.68 -0.07 0.97
O 1.75 -1.74 2.67
H 2.00 2.02 1.77
H -3.32 0.56 0.72
H 0.48 -1.54 1.49
C -3.45 1.14 -1.34
O 2.95 0.31 -0.28
C -0.72 0.54 -1.46
H -0.87 1.10 -3.54
C 3.08 -2.45 0.48
H -4.50 1.37 -1.32
H 3.42 -3.39 0.91
C -2.73 1.27 -2.52
H 0.33 0.31 -1.51
C -1.38 0.98 -2.60

Frequencies (harmonic, cm-1): 18, 30, 51, 79, 120, 138, 152, 178, 211, 224, 248, 298, 315, 349, 373, 385, 409, 421, 423, 457, 517, 557, 616, 627, 650, 702, 734, 736, 807, 823, 830, 848, 865, 869, 940, 959, 961, 979, 981, 987, 1031, 1035, 1081, 1109, 1127, 1177, 1210, 1233, 1262, 1268, 1322, 1332, 1348, 1356, 1398, 1450, 1457, 1467, 1491, 1554, 1647, 1659, 1685, 1769, 3010, 3056, 3161, 3168, 3174, 3179, 3180, 3193, 3216, 3217, 3432
Zero-point energy: 528.3 kJ/mol
Entropy at 298.15 K (vibrations below 60 cm^-1 counted as 60): 520.4 J/(mol K)
Rotational constants (GHz): 1.195, 0.227, 0.215

C[S@](=O)C(=O)/C=C/[C@H](O)c1cccs1, C9H10O3S2

24
C[S@](=O)C(=O)/C=C/[C@H](O)c1cccs1
H 0.71 -0.98 -1.27
C -1.51 3.25 -2.69
H -1.18 3.41 -1.66
H -0.67 3.15 -3.37
C 0.95 -1.30 1.49
C -1.18 -0.09 -1.05
C 2.90 -1.40 2.76
O -1.45 -1.53 1.23
H -2.17 4.06 -3.00
H 3.04 0.65 3.53
H -2.09 0.04 -0.48
C -0.19 -0.89 -0.66
H 2.07 -3.13 1.65
C 1.98 -2.09 1.92
S 1.10 0.30 2.10
S -2.48 1.73 -2.74
H -0.03 -2.75 0.33
O -0.09 0.66 -3.06
C -1.02 0.67 -2.30
C 2.54 -0.10 2.94
C -0.19 -1.70 0.60
H 3.77 -1.85 3.20
H -1.38 -1.88 2.12
O -3.42 1.75 -1.60

Frequencies (harmonic, cm-1): 17, 23, 32, 55, 94, 136, 157, 200, 208, 220, 232, 264, 292, 322, 333, 366, 386, 441, 540, 597, 612, 631, 674, 685, 704, 719, 768, 837, 850, 870, 890, 919, 954, 956, 977, 1025, 1048, 1061, 1100, 1119, 1141, 1189, 1223, 1248, 1305, 1316, 1324, 1336, 1395, 1412, 1458, 1475, 1477, 1575, 1677, 1749, 2989, 3049, 3158, 3167, 3167, 3208, 3226, 3227, 3254, 3840
Zero-point energy: 459.9 kJ/mol
Entropy at 298.15 K (vibrations below 60 cm^-1 counted as 60): 517.5 J/(mol K)
Rotational constants (GHz): 1.186, 0.237, 0.230

C[S@](=O)C(=O)/C=C/[C@@H](O)c1cccs1, C9H10O3S2

24
C[S@](=O)C(=O)/C=C/[C@@H](O)c1cccs1
H 1.65 -0.39 -4.50
H 0.14 0.88 3.30
O 0.74 0.69 2.58
H 2.52 0.97 -3.73
H 2.24 1.20 0.85
C -2.36 -0.83 1.87
S -1.82 1.35 0.65
H -4.57 -0.75 1.65
C 2.66 0.37 -1.09
C 1.79 0.18 -3.59
H -2.25 -1.76 2.41
C -1.30 -0.05 1.51
O 1.29 -1.90 -2.04
H 0.21 -1.29 2.27
C -3.46 0.89 0.78
C -3.61 -0.29 1.46
C 0.92 -0.42 0.49
H -4.23 1.52 0.37
S 2.41 -0.98 -2.36
C 1.92 0.41 0.17
H 0.83 0.57 -3.24
O 3.52 1.15 -1.40
C 0.15 -0.31 1.77
H 0.61 -1.20 -0.19

Frequencies (harmonic, cm-1): 20, 22, 27, 49, 121, 141, 159, 202, 209, 217, 232, 277, 288, 320, 338, 366, 374, 506, 532, 578, 596, 635, 648, 687, 699, 719, 733, 769, 850, 869, 893, 919, 959, 973, 979, 1037, 1062, 1100, 1101, 1125, 1186, 1190, 1229, 1248, 1297, 1325, 1328, 1347, 1395, 1412, 1460, 1474, 1477, 1576, 1679, 1730, 2994, 3050, 3157, 3174, 3189, 3197, 3208, 3227, 3254, 3841
Zero-point energy: 460.4 kJ/mol
Entropy at 298.15 K (vibrations below 60 cm^-1 counted as 60): 514.5 J/(mol K)
Rotational constants (GHz): 0.970, 0.283, 0.261

C[S@](=O)C(=O)/C=C\[C@H](O)c1cccs1, C9H10O3S2

24
C[S@](=O)C(=O)/C=C\[C@H](O)c1cccs1
H 3.73 -1.70 -1.60
C 2.05 -0.44 -0.90
H -2.38 -2.10 2.32
H 2.14 -0.57 0.17
S 1.20 0.29 -3.19
C -0.05 1.06 -0.80
H 3.04 -1.06 -4.05
C 1.07 0.32 -1.48
H 0.63 1.74 2.55
C -0.59 0.03 2.04
O -1.10 0.15 -0.56
S -2.45 0.26 2.17
C 0.45 1.69 0.47
H 1.10 2.55 0.35
C 0.19 1.25 1.69
C 2.56 -0.74 -3.14
O -0.13 -0.99 2.46
C 2.90 -1.06 -1.85
H -1.86 0.67 -0.22
H -0.39 1.86 -1.47
C -2.84 -1.40 1.63
O -2.89 1.21 1.10
H -3.93 -1.49 1.66
H -2.46 -1.54 0.62

Frequencies (harmonic, cm-1): 22, 29, 61, 94, 129, 139, 177, 181, 209, 245, 272, 313, 338, 371, 378, 390, 453, 521, 553, 605, 627, 639, 702, 715, 732, 762, 808, 835, 855, 864, 873, 922, 927, 961, 979, 984, 1032, 1062, 1081, 1096, 1116, 1153, 1220, 1257, 1321, 1335, 1357, 1396, 1404, 1456, 1464, 1470, 1491, 1577, 1688, 1770, 3001, 3056, 3162, 3170, 3173, 3181, 3211, 3226, 3255, 3441
Zero-point energy: 462.3 kJ/mol
Entropy at 298.15 K (vibrations below 60 cm^-1 counted as 60): 499.6 J/(mol K)
Rotational constants (GHz): 1.223, 0.301, 0.286